Bond strengths, calculated (isolated molecules, 298.15 K, from a machine-learned potential, ±2 kJ/mol)

**CN(CC(F)(F)F)C(=O)CCN**

bond: radicals formed, bond dissociation enthalpy (kJ/mol)
C-C: [CH2]C(=O)N(C)CC(F)(F)F + [CH2]N, 339.5
C-N: [CH2]CC(=O)N(C)CC(F)(F)F + amino radical ([NH2]), 366.8
C-C: CN([C]=O)CC(F)(F)F + [CH2]CN, 371.9
C-N: methyl radical ([CH3]) + NCCC(=O)[N]CC(F)(F)F, 377.3
C-C: [CH2]N(C)C(=O)CCN + F[C](F)F, 379.8
C-N: C[N]C(=O)CCN + [CH2]C(F)(F)F, 380.8
C-N: C[N]CC(F)(F)F + NCC[C]=O, 382.8
C-H: CN(CC(F)(F)F)C(=O)C[CH]N + hydrogen atom ([H]), 387.1
C-H: [CH2]N(CC(F)(F)F)C(=O)CCN + hydrogen atom ([H]), 390.9
C-H: CN(CC(F)(F)F)C(=O)[CH]CN + hydrogen atom ([H]), 402.4
C-H: CN([CH]C(F)(F)F)C(=O)CCN + hydrogen atom ([H]), 403.2
N-H: CN(CC(F)(F)F)C(=O)CC[NH] + hydrogen atom ([H]), 425.0
C-F: CN(C[C](F)F)C(=O)CCN + fluorine atom ([F]), 533.0

**CS(=O)CP(=O)(O)O**

C-S: methyl radical ([CH3]) + O=[S]CP(=O)(O)O, 246.7
C-S: C[S]=O + [CH2]P(=O)(O)O, 248.2
C-P: [CH2]S(C)=O + O=[P](O)O, 405.9
C-H: CS(=O)[CH]P(=O)(O)O + hydrogen atom ([H]), 421.3
C-H: [CH2]S(=O)CP(=O)(O)O + hydrogen atom ([H]), 431.8
O-H: CS(=O)CP([O])(=O)O + hydrogen atom ([H]), 482.9
O-P: CS(=O)C[P](=O)O + hydroxyl radical ([OH]), 508.9

**COC(=O)C=Cc1cccc(CC#N)c1**

C-H: COC(=O)C=Cc1cccc([CH]C#N)c1 + hydrogen atom ([H]), 346.1
C-O: methyl radical ([CH3]) + N#CCc1cccc(C=CC([O])=O)c1, 368.4
C-C: COC(=O)C=Cc1c[c]ccc1 + [CH2]C#N, 398.7
C-H: [CH2]OC(=O)C=Cc1cccc(CC#N)c1 + hydrogen atom ([H]), 413.7
C-O: methoxy radical (C[O]) + N#CCc1cccc(C=C[C]=O)c1, 419.3
C-H: COC(=O)C=[C]c1cccc(CC#N)c1 + hydrogen atom ([H]), 444.2
C-C: CO[C]=O + [CH]=Cc1cccc(CC#N)c1, 448.8
C-C: [CH2]c1cccc(C=CC(=O)OC)c1 + [C]#N, 449.9
C-H: COC(=O)[C]=Cc1cccc(CC#N)c1 + hydrogen atom ([H]), 471.7
C-H: COC(=O)C=Cc1cc[c]c(CC#N)c1 + hydrogen atom ([H]), 473.1
C-H: COC(=O)C=Cc1c[c]cc(CC#N)c1 + hydrogen atom ([H]), 473.2
C-H: COC(=O)C=Cc1[c]c(CC#N)ccc1 + hydrogen atom ([H]), 474.3
C-H: COC(=O)C=Cc1[c]ccc(CC#N)c1 + hydrogen atom ([H]), 475.5
C-C: [CH]=CC(=O)OC + N#CCc1c[c]ccc1, 498.2

**COC(=O)N1CCOC(CO)C1**

C-O: methyl radical ([CH3]) + [O]C(=O)N1CCOC(CO)C1, 359.8
C-C: COC(=O)N1C[CH]OCC1 + [CH2]O, 364.9
C-H: COC(=O)N1[CH]C(CO)OCC1 + hydrogen atom ([H]), 393.3
C-H: COC(=O)N1[CH]COC(CO)C1 + hydrogen atom ([H]), 394.3
C-H: COC(=O)N1CCOC([CH]O)C1 + hydrogen atom ([H]), 398.2
C-O: [CH2]C1CN(C(=O)OC)CCO1 + hydroxyl radical ([OH]), 401.7
C-N: CO[C]=O + OCC1C[N]CCO1, 404.1
C-H: COC(=O)N1CCO[C](CO)C1 + hydrogen atom ([H]), 405.2
C-H: COC(=O)N1C[CH]OC(CO)C1 + hydrogen atom ([H]), 409.1
C-O: methoxy radical (C[O]) + O=[C]N1CCOC(CO)C1, 411.7
C-H: [CH2]OC(=O)N1CCOC(CO)C1 + hydrogen atom ([H]), 415.7
O-H: COC(=O)N1CCOC(C[O])C1 + hydrogen atom ([H]), 445.6

**COC(=O)CNS(=O)(=O)C[N+](=O)[O-]**

C-N: [CH2]S(=O)(=O)NCC(=O)OC + O=[N+][O-], 230.3
C-S: COC(=O)CN[S](=O)=O + [CH2][N+](=O)[O-], 278.4
N-S: COC(=O)C[NH] + O=[N+]([O-])C[S](=O)=O, 323.6
C-H: COC(=O)[CH]NS(=O)(=O)C[N+](=O)[O-] + hydrogen atom ([H]), 364.9
C-C: CO[C]=O + [CH2]NS(=O)(=O)C[N+](=O)[O-], 367.7
C-N: [CH2]C(=O)OC + [NH]S(=O)(=O)C[N+](=O)[O-], 369.4
C-O: methyl radical ([CH3]) + [O]C(=O)CNS(=O)(=O)C[N+](=O)[O-], 376.4
C-H: COC(=O)CNS(=O)(=O)[CH][N+](=O)[O-] + hydrogen atom ([H]), 413.3
C-H: [CH2]OC(=O)CNS(=O)(=O)C[N+](=O)[O-] + hydrogen atom ([H]), 413.8
C-O: methoxy radical (C[O]) + O=[C]CNS(=O)(=O)C[N+](=O)[O-], 422.1
N-H: COC(=O)C[N]S(=O)(=O)C[N+](=O)[O-] + hydrogen atom ([H]), 447.9

**CON(Cl)C(=O)O**

Cl-N: CO[N]C(=O)O + chlorine atom ([Cl]), 176.0
N-O: methoxy radical (C[O]) + O=C(O)[N]Cl, 203.2
C-O: methyl radical ([CH3]) + [O]N(Cl)C(=O)O, 225.5
C-N: CO[N]Cl + O=[C]O, 263.7
C-H: [CH2]ON(Cl)C(=O)O + hydrogen atom ([H]), 419.8
C-O: CON(Cl)[C]=O + hydroxyl radical ([OH]), 442.9
O-H: CON(Cl)C([O])=O + hydrogen atom ([H]), 456.7